A distorted molecule, calculated positions (Å), relaxed positions (Å), forces (kcal/mol/Å, ±0.2) and work on the way back, half of force times distance (kcal/mol). Atoms in the order of the SMILES, hydrogens last

# NN1C=CCC1

14
positions, relaxed positions, forces, work
N 0.409 1.804 0.402 0.608 1.954 0.599 272.1 420.9 73.3 65.9
N -0.002 0.724 0.484 0.108 0.632 0.673 597.1 -223.0 189.9 61.0
C -1.050 0.648 0.287 -1.194 0.501 0.157 -795.0 -184.8 -221.5 85.2
C -1.408 -0.525 -0.469 -1.395 -0.679 -0.438 54.6 -35.2 29.2 3.5
C -0.145 -1.425 -0.270 -0.125 -1.490 -0.339 -3.4 -73.5 -42.2 3.8
C 0.937 -0.378 0.059 0.899 -0.397 -0.018 -106.7 -53.2 13.5 2.0
H 1.362 2.017 1.320 1.350 2.042 1.279 -69.7 -9.1 -73.3 1.8
H 0.934 2.056 -0.464 1.015 2.115 -0.322 -8.4 -9.2 8.6 0.0
H -1.850 1.388 0.270 -1.888 1.307 0.332 22.0 8.9 17.4 -0.2
H -2.145 -1.203 -0.894 -2.337 -1.041 -0.811 -26.9 32.5 14.7 5.8
H -0.287 -2.432 0.480 -0.191 -2.206 0.485 11.4 70.1 -34.8 8.4
H 0.114 -1.949 -1.316 0.124 -2.042 -1.243 -9.8 20.7 50.8 0.8
H 1.201 -0.006 -0.853 1.293 0.031 -0.952 37.6 21.5 -55.6 4.9
H 1.683 -0.797 0.663 1.731 -0.729 0.597 25.1 13.4 30.2 0.1

Sum of the work: 243.0 kcal/mol. Energy above the relaxed shape: 210.7 kcal/mol